**Bond dissociation enthalpy by substituent, computed (isolated molecules, 298.15 K, from a machine-learned potential, ±2 kJ/mol)**

substituent	molecule	product	bond dissociation enthalpy (kJ/mol)
methoxycarbonyl	COC(=O)CC(C)N(C)C	COC(=O)C[C](C)N(C)C + [H]	382.5
mercapto	CC(CS)N(C)C	C[C](CS)N(C)C + [H]	376.2
formyl	CC(CC=O)N(C)C	C[C](CC=O)N(C)C + [H]	381.9
ethyl	CCCC(C)N(C)C	CCC[C](C)N(C)C + [H]	382.8
acetoxy	CC(=O)OCC(C)N(C)C	C[C](COC(C)=O)N(C)C + [H]	375.3
tert-butyl	CC(CC(C)(C)C)N(C)C	C[C](CC(C)(C)C)N(C)C + [H]	381.9
amino	CC(CN)N(C)C	C[C](CN)N(C)C + [H]	387.7
fluoro	CC(CF)N(C)C	C[C](CF)N(C)C + [H]	372.8

substituent	molecule	product	bond dissociation enthalpy (kJ/mol)
chloro	N#CC(O)C(=O)OCCl	N#C[CH]O + O=[C]OCCl	323.5
dimethylamino	CN(C)COC(=O)C(O)C#N	CN(C)CO[C]=O + N#C[CH]O	321.8
hydroxy	N#CC(O)C(=O)OCO	N#C[CH]O + O=[C]OCO	326.3
carboxy	N#CC(O)C(=O)OCC(=O)O	N#C[CH]O + O=[C]OCC(=O)O	330.7
nitro	N#CC(O)C(=O)OC[N+](=O)[O-]	N#C[CH]O + O=[C]OC[N+](=O)[O-]	330.2
ethynyl	C#CCOC(=O)C(O)C#N	C#CCO[C]=O + N#C[CH]O	325.6
cyclopropyl	N#CC(O)C(=O)OCC1CC1	N#C[CH]O + O=[C]OCC1CC1	327.3
phenyl	N#CC(O)C(=O)OCc1ccccc1	N#C[CH]O + O=[C]OCc1ccccc1	326.9